One bond to hydrogen stretched or pressed: calculated positions (bohr) and forces (hartree/bohr, ±0.00018); atoms in the order of the SMILES, hydrogens last

molecule,bond,relaxed length (bohr),length (bohr),"force on H, away from its neighbour (hartree/bohr)",energy above the relaxed shape (hartree)
CC(=O)C[C@@H]1CC[C@H](N(C)C)C1,C1–H14,2.060,2.473,-0.0765,0.0193
C=C/C=C(/C(=O)C(C)=O)c1ccc(N)cc1,N14–H27,1.900,1.748,0.0929,0.0065
Nc1ccc([C@@H](Cl)CCc2cccs2)cc1,C9–H24,2.064,2.682,-0.0840,0.0355

CC(=O)C[C@@H]1CC[C@H](N(C)C)C1:

Positions:
C1 8.612 0.085 -0.550
C2 6.055 0.661 0.569
O3 5.476 2.780 1.216
C4 4.269 -1.556 0.842
C5 1.581 -0.839 1.509
C6 -0.118 -3.112 2.074
C7 -2.838 -2.162 1.637
C8 -2.590 0.443 0.343
N9 -4.461 0.807 -1.646
C10 -6.992 0.801 -0.580
C11 -4.049 3.184 -2.959
C12 0.142 0.517 -0.587
H13 9.863 1.691 -0.310
H14 8.343 -0.392 -2.962
H15 9.423 -1.597 0.316
H16 5.079 -2.786 2.300
H17 4.320 -2.663 -0.907
H18 1.630 0.408 3.157
H19 0.178 -3.861 3.969
H20 0.321 -4.628 0.744
H21 -3.868 -3.434 0.387
H22 -3.894 -2.029 3.398
H23 -2.810 1.941 1.783
H24 -7.378 -0.994 0.342
H25 -7.253 2.323 0.819
H26 -8.370 1.063 -2.085
H27 -2.238 3.162 -3.930
H28 -5.531 3.448 -4.361
H29 -4.079 4.813 -1.661
H30 0.278 -0.570 -2.345
H31 0.848 2.417 -0.922

Forces:
C1 -0.0084 -0.0125 -0.0635
C2 -0.0015 -0.0007 -0.0045
O3 0.0012 -0.0002 0.0002
C4 0.0007 -0.0010 0.0000
C5 0.0000 0.0006 0.0007
C6 0.0001 0.0001 -0.0001
C7 0.0003 -0.0002 -0.0001
C8 0.0000 0.0001 0.0001
N9 0.0003 0.0001 -0.0001
C10 -0.0003 0.0000 0.0002
C11 0.0005 0.0001 0.0002
C12 -0.0003 -0.0007 -0.0003
H13 0.0002 0.0002 -0.0037
H14 0.0083 0.0146 0.0746
H15 -0.0001 -0.0012 -0.0038
H16 -0.0002 0.0000 -0.0001
H17 0.0000 0.0004 0.0005
H18 -0.0001 -0.0002 -0.0003
H19 -0.0001 0.0000 0.0000
H20 0.0000 0.0000 0.0000
H21 -0.0001 0.0000 0.0001
H22 0.0000 0.0000 0.0001
H23 -0.0001 0.0000 0.0000
H24 0.0000 -0.0001 0.0000
H25 0.0000 0.0000 -0.0002
H26 0.0000 0.0000 0.0000
H27 -0.0003 0.0001 0.0001
H28 -0.0001 0.0000 -0.0002
H29 -0.0001 -0.0002 -0.0002
H30 0.0000 0.0002 0.0002
H31 0.0001 0.0004 0.0000

C=C/C=C(/C(=O)C(C)=O)c1ccc(N)cc1:

Positions:
C1 -7.295 0.242 -1.301
C2 -4.908 0.051 -0.475
C3 -2.791 0.929 -1.972
C4 -0.321 0.691 -1.335
C5 1.628 1.925 -2.910
O6 3.832 2.103 -2.272
C7 0.966 3.024 -5.521
C8 2.226 5.486 -6.152
O9 -0.345 1.858 -6.988
C10 0.545 -0.709 0.924
C11 -0.148 -3.230 1.268
C12 0.633 -4.584 3.375
C13 2.146 -3.439 5.206
N14 2.850 -4.752 7.382
C15 2.851 -0.918 4.873
C16 2.077 0.417 2.757
H17 -7.713 1.030 -3.140
H18 -8.867 -0.394 -0.166
H19 -4.519 -0.755 1.363
H20 -3.269 1.865 -3.726
H21 4.265 5.259 -6.016
H22 1.686 6.918 -4.772
H23 1.680 6.068 -8.040
H24 -1.297 -4.153 -0.150
H25 0.075 -6.539 3.596
H26 4.441 -4.108 8.202
H27 2.887 -6.490 7.196
H28 4.017 -0.004 6.283
H29 2.670 2.356 2.527

Forces:
C1 -0.0001 0.0000 -0.0003
C2 0.0003 0.0002 0.0002
C3 -0.0001 0.0000 -0.0004
C4 -0.0003 -0.0002 0.0003
C5 0.0005 0.0002 -0.0005
O6 -0.0002 -0.0001 -0.0001
C7 0.0003 0.0003 0.0004
C8 -0.0004 -0.0003 0.0001
O9 0.0000 0.0000 -0.0002
C10 0.0001 0.0002 0.0005
C11 0.0000 -0.0006 0.0002
C12 0.0001 0.0003 -0.0004
C13 -0.0003 0.0014 0.0010
N14 0.0011 0.0900 0.0085
C15 -0.0005 0.0000 -0.0010
C16 0.0003 -0.0002 0.0002
H17 -0.0001 0.0000 0.0000
H18 -0.0001 0.0000 0.0001
H19 0.0001 -0.0001 0.0001
H20 0.0000 -0.0001 0.0001
H21 0.0002 0.0000 0.0000
H22 0.0000 -0.0001 -0.0001
H23 0.0001 0.0001 0.0000
H24 0.0001 0.0001 0.0002
H25 -0.0001 -0.0001 0.0000
H26 -0.0014 0.0011 0.0000
H27 0.0005 -0.0925 -0.0091
H28 0.0001 0.0001 0.0001
H29 0.0000 0.0002 -0.0001

Nc1ccc([C@@H](Cl)CCc2cccs2)cc1:

Positions:
N1 7.089 -0.067 -4.886
C2 4.760 -0.722 -3.838
C3 2.713 0.932 -3.957
C4 0.433 0.308 -2.811
C5 0.140 -1.960 -1.514
C6 -2.305 -2.548 -0.209
Cl7 -3.749 -5.331 -1.571
C8 -2.042 -2.978 2.623
C9 -0.921 -0.681 3.981
C10 -2.413 1.693 3.609
C11 -1.650 3.890 2.484
C12 -3.577 5.766 2.395
C13 -5.783 4.954 3.452
S14 -5.521 1.920 4.560
C15 2.191 -3.611 -1.403
C16 4.470 -3.009 -2.544
H17 8.186 -1.550 -5.346
H18 6.979 1.181 -6.317
H19 2.904 2.711 -4.950
H20 -1.137 1.614 -2.920
H21 -3.648 -1.033 -0.562
H22 -0.841 -4.619 2.952
H23 -3.903 -3.421 3.395
H24 -0.725 -1.250 6.595
H25 0.990 -0.332 3.292
H26 0.235 4.138 1.739
H27 -3.336 7.622 1.588
H28 -7.537 5.967 3.649
H29 1.999 -5.407 -0.446
H30 6.041 -4.313 -2.439

Forces:
N1 -0.0002 0.0005 -0.0004
C2 0.0002 -0.0003 0.0002
C3 -0.0006 0.0002 0.0000
C4 0.0006 0.0002 -0.0004
C5 -0.0006 0.0001 0.0004
C6 0.0004 0.0017 -0.0006
Cl7 0.0002 0.0001 0.0004
C8 -0.0001 -0.0011 0.0076
C9 0.0023 -0.0127 0.0640
C10 0.0003 -0.0038 0.0057
C11 0.0011 0.0006 -0.0001
C12 0.0004 -0.0008 -0.0002
C13 0.0000 -0.0009 0.0002
S14 -0.0003 0.0001 -0.0001
C15 0.0009 0.0000 -0.0005
C16 -0.0005 0.0002 0.0001
H17 0.0001 -0.0001 0.0000
H18 0.0001 -0.0002 0.0003
H19 0.0000 -0.0002 0.0001
H20 0.0000 0.0000 0.0000
H21 0.0000 0.0000 -0.0002
H22 0.0000 -0.0001 0.0000
H23 0.0003 0.0000 -0.0004
H24 -0.0054 0.0177 -0.0819
H25 0.0007 -0.0012 0.0057
H26 -0.0001 0.0002 0.0001
H27 0.0002 0.0003 -0.0002
H28 0.0000 0.0000 -0.0001
H29 -0.0001 -0.0002 0.0002
H30 0.0001 -0.0001 0.0000